Conformers (computed, gas phase, atoms numbered as in the SMILES, hydrogens last, ±0.004 eV):

**CN(C)[C@@H]1CCCC[C@H]1Br**

conformer: shape | energy above the lowest (eV)
1: C1-N2-C4-C5 -169°; N2 on C4 axial; Br10 on C9 axial | 0.000
2: C1-N2-C4-C5 70°; N2 on C4 axial; Br10 on C9 axial | 0.163
3: C1-N2-C4-C5 -163° | 0.185
4: C1-N2-C4-C5 -80° | 0.217

**OCN(O)c1cnoc1**

1: H10-O1-C2-N3 -62°; O1-C2-N3-O4 61°; C2-N3-O4-H13 113°; C2-N3-C5-C6 -169° | 0.000
2: H10-O1-C2-N3 -62°; O1-C2-N3-O4 60°; C2-N3-O4-H13 118°; C2-N3-C5-C6 -57° | 0.014
3: H10-O1-C2-N3 -72°; O1-C2-N3-O4 -58°; C2-N3-O4-H13 50°; C2-N3-C5-C6 -155°; hydrogen bond O4-H···O1 2.27 Å | 0.081
4: H10-O1-C2-N3 65°; O1-C2-N3-O4 70°; C2-N3-O4-H13 -90°; C2-N3-C5-C6 -161° | 0.095

15
OCN(O)c1cnoc1 conformer 1, 0.000 eV
O 2.0215 -0.0842 -0.9017
C 0.7999 -0.5267 -1.4393
N -0.3739 0.0828 -0.8560
O -0.2750 1.5029 -1.1206
C -0.4967 -0.0851 0.5392
C -1.6557 0.2147 1.3053
N -1.5063 -0.1050 2.5606
O -0.2269 -0.6475 2.6596
C 0.3603 -0.6074 1.4538
H 2.0842 0.8584 -1.0786
H 0.7370 -1.5955 -1.2497
H 0.7505 -0.3367 -2.5107
H -1.0019 1.6556 -1.7299
H -2.5820 0.6551 0.9772
H 1.3650 -0.9814 1.3907

15
OCN(O)c1cnoc1 conformer 2, 0.014 eV
O 1.2661 -1.7620 0.2403
C -0.0783 -1.7067 -0.1450
N -0.4904 -0.4309 -0.7036
O 0.3220 -0.2162 -1.8651
C -0.2923 0.6653 0.1607
C -0.8166 0.8164 1.4724
N -0.5005 1.9762 1.9863
O 0.2403 2.6312 1.0197
C 0.3589 1.8314 -0.0592
H 1.7978 -1.6276 -0.5486
H -0.6734 -1.8776 0.7485
H -0.3155 -2.4615 -0.8941
H -0.3245 -0.1855 -2.5749
H -1.4075 0.1301 2.0550
H 0.9139 2.2172 -0.8923

15
OCN(O)c1cnoc1 conformer 3, 0.081 eV
O 1.5942 -1.2014 -0.9332
C 1.6006 0.1960 -0.7152
N 0.2802 0.7749 -0.7155
O -0.3491 0.4860 -1.9523
C -0.5386 0.3530 0.3480
C -1.9602 0.3265 0.3569
N -2.4302 -0.0396 1.5194
O -1.3281 -0.2615 2.3259
C -0.2088 -0.0318 1.6089
H 1.2584 -1.6350 -0.1442
H 2.1506 0.6290 -1.5430
H 2.0758 0.4618 0.2297
H -0.2312 -0.4691 -2.0744
H -2.6332 0.5588 -0.4493
H 0.7197 -0.1476 2.1382

15
OCN(O)c1cnoc1 conformer 4, 0.095 eV
O 2.4157 -1.3487 -0.5546
C 1.2335 -1.0486 0.1266
N 0.5066 0.0016 -0.5646
O -0.0114 -0.5491 -1.7838
C -0.5951 0.4991 0.1526
C -1.6881 1.2213 -0.4002
N -2.5208 1.6204 0.5220
O -1.9970 1.1780 1.7261
C -0.8584 0.4988 1.4846
H 2.9826 -0.5750 -0.5136
H 0.6488 -1.9681 0.1591
H 1.4265 -0.6855 1.1382
H 0.7016 -0.3867 -2.4074
H -1.8857 1.4384 -1.4348
H -0.3590 0.1038 2.3496